Computed proton affinities of C#CC=CCN (isolated molecules, 298.15 K, machine-learned potential, ±1.8 kJ/mol)

ion formed	atom	proton affinity (kJ/mol)
C#CC=CC[NH3+]	N	923